**Bond dissociation enthalpies of C#Cc1ccc2ccccc2n1, calculated (isolated molecules, 298.15 K, some bonds left out, ±2 kJ/mol)**

| bond | radicals formed | bond dissociation enthalpy (kJ/mol) |
| --- | --- | --- |
| C-C | [C]#C + [c]1ccc2ccccc2n1 | 553 |
| C-H | C#Cc1[c]cc2ccccc2n1 + hydrogen atom ([H]) | 477 |
| C-H | C#Cc1c[c]c2ccccc2n1 + hydrogen atom ([H]) | 471 |
| C-H | C#Cc1ccc2[c]cccc2n1 + hydrogen atom ([H]) | 473 |
| C-H | C#Cc1ccc2c[c]ccc2n1 + hydrogen atom ([H]) | 473 |
| C-H | C#Cc1ccc2cc[c]cc2n1 + hydrogen atom ([H]) | 472 |
| C-H | C#Cc1ccc2ccc[c]c2n1 + hydrogen atom ([H]) | 482 |